Reaction energies (calculated, isolated molecules, 298.15 K, ±2 to 4 kJ/mol):

{"reaction": "COCNS(=O)(=O)c1cccc(C(=O)OC)c1 + methane (C) → methyl formate (COC=O) + COCNS(=O)(=O)c1cccc(C)c1", "type": "exchange of groups with methane", "reaction_enthalpy_kj_per_mol": 38, "gibbs_energy_of_reaction_kj_per_mol": 25}
{"reaction": "COCNS(=O)(=O)c1cccc(C(=O)OC)c1 + chlorine (ClCl) → COCNS(=O)(=O)c1cc(Cl)cc(C(=O)OC)c1 + hydrogen chloride (Cl)", "type": "chlorination of the aromatic ring", "reaction_enthalpy_kj_per_mol": -115, "gibbs_energy_of_reaction_kj_per_mol": -114}
{"reaction": "COCNS(=O)(=O)c1cccc(C(=O)OC)c1 + chlorine (ClCl) → COCNS(=O)(=O)c1ccc(Cl)c(C(=O)OC)c1 + hydrogen chloride (Cl)", "type": "chlorination of the aromatic ring", "reaction_enthalpy_kj_per_mol": -96, "gibbs_energy_of_reaction_kj_per_mol": -94}
{"reaction": "COCNS(=O)(=O)c1cccc(C(=O)OC)c1 + nitric acid (O[N+](=O)[O-]) → COCNS(=O)(=O)c1ccc([N+](=O)[O-])c(C(=O)OC)c1 + water (O)", "type": "nitration of the aromatic ring with nitric acid", "reaction_enthalpy_kj_per_mol": -88, "gibbs_energy_of_reaction_kj_per_mol": -83}
{"reaction": "CCc1cncnn1 + chlorine (ClCl) → CCc1nncnc1Cl + hydrogen chloride (Cl)", "type": "chlorination of the aromatic ring", "reaction_enthalpy_kj_per_mol": -129, "gibbs_energy_of_reaction_kj_per_mol": -125}
{"reaction": "CCc1cncnn1 + methane (C) → ethane (CC) + Cc1cncnn1", "type": "exchange of groups with methane", "reaction_enthalpy_kj_per_mol": 11, "gibbs_energy_of_reaction_kj_per_mol": 6}
{"reaction": "CCc1cncnn1 + nitric acid (O[N+](=O)[O-]) → CCc1cnc([N+](=O)[O-])nn1 + water (O)", "type": "nitration of the aromatic ring with nitric acid", "reaction_enthalpy_kj_per_mol": -94, "gibbs_energy_of_reaction_kj_per_mol": -89}
{"reaction": "CCc1cncnn1 + chlorine (ClCl) → CCc1cnc(Cl)nn1 + hydrogen chloride (Cl)", "type": "chlorination of the aromatic ring", "reaction_enthalpy_kj_per_mol": -119, "gibbs_energy_of_reaction_kj_per_mol": -116}
{"reaction": "COC(=O)C1CCN(SC)C(=O)C1 + water (O) → methanol (CO) + CSN1CCC(C(=O)O)CC1=O", "type": "hydrolysis of the C(=O)-O bond", "reaction_enthalpy_kj_per_mol": 22, "gibbs_energy_of_reaction_kj_per_mol": 17}
{"reaction": "COC(=O)C1CCN(SC)C(=O)C1 + chlorine (ClCl) → COC(=O)C1CCN(SC)C(=O)C1Cl + hydrogen chloride (Cl)", "type": "chlorination of a saturated carbon", "reaction_enthalpy_kj_per_mol": -111, "gibbs_energy_of_reaction_kj_per_mol": -108}
{"reaction": "COC(=O)C1CCN(SC)C(=O)C1 + chlorine (ClCl) → CSN1CCC(C(=O)OCCl)CC1=O + hydrogen chloride (Cl)", "type": "chlorination of a saturated carbon", "reaction_enthalpy_kj_per_mol": -122, "gibbs_energy_of_reaction_kj_per_mol": -116}
{"reaction": "COC(=O)C1CCN(SC)C(=O)C1 + methane (C) → methyl formate (COC=O) + CSN1CCC(C)CC1=O", "type": "exchange of groups with methane", "reaction_enthalpy_kj_per_mol": 32, "gibbs_energy_of_reaction_kj_per_mol": 24}
{"reaction": "FC(F)C1COC1 + chlorine (ClCl) → FC(F)(Cl)C1COC1 + hydrogen chloride (Cl)", "type": "chlorination of a saturated carbon", "reaction_enthalpy_kj_per_mol": -125, "gibbs_energy_of_reaction_kj_per_mol": -123}
{"reaction": "FC(F)C1COC1 + methane (C) → CC1COC1 + FCF", "type": "exchange of groups with methane", "reaction_enthalpy_kj_per_mol": 36, "gibbs_energy_of_reaction_kj_per_mol": 27}
{"reaction": "FC(F)C1COC1 + chlorine (ClCl) → FC(F)C1(Cl)COC1 + hydrogen chloride (Cl)", "type": "chlorination of a saturated carbon", "reaction_enthalpy_kj_per_mol": -116, "gibbs_energy_of_reaction_kj_per_mol": -113}
{"reaction": "CC(=O)NCPc1ccc(F)cc1 + chlorine (ClCl) → O=C(CCl)NCPc1ccc(F)cc1 + hydrogen chloride (Cl)", "type": "chlorination of a saturated carbon", "reaction_enthalpy_kj_per_mol": -116, "gibbs_energy_of_reaction_kj_per_mol": -108}
{"reaction": "CC(=O)NCPc1ccc(F)cc1 + chlorine (ClCl) → CC(=O)NCPc1ccc(F)cc1Cl + hydrogen chloride (Cl)", "type": "chlorination of the aromatic ring", "reaction_enthalpy_kj_per_mol": -122, "gibbs_energy_of_reaction_kj_per_mol": -117}
{"reaction": "CC(=O)NCPc1ccc(F)cc1 + nitric acid (O[N+](=O)[O-]) → CC(=O)NCPc1ccc(F)cc1[N+](=O)[O-] + water (O)", "type": "nitration of the aromatic ring with nitric acid", "reaction_enthalpy_kj_per_mol": -114, "gibbs_energy_of_reaction_kj_per_mol": -106}
{"reaction": "CC(=O)NCPc1ccc(F)cc1 + water (O) → acetic acid (CC(=O)O) + NCPc1ccc(F)cc1", "type": "hydrolysis of the C(=O)-N bond", "reaction_enthalpy_kj_per_mol": 26, "gibbs_energy_of_reaction_kj_per_mol": 19}
{"reaction": "OCc1ccnc(-c2ccccc2)c1 → O=Cc1ccnc(-c2ccccc2)c1 + hydrogen ([H][H])", "type": "loss of hydrogen from the alcohol", "reaction_enthalpy_kj_per_mol": 65, "gibbs_energy_of_reaction_kj_per_mol": 31}
{"reaction": "OCc1ccnc(-c2ccccc2)c1 + nitric acid (O[N+](=O)[O-]) → O=[N+]([O-])c1cnc(-c2ccccc2)cc1CO + water (O)", "type": "nitration of the aromatic ring with nitric acid", "reaction_enthalpy_kj_per_mol": -119, "gibbs_energy_of_reaction_kj_per_mol": -109}
{"reaction": "OCc1ccnc(-c2ccccc2)c1 + methane (C) → methanol (CO) + Cc1ccnc(-c2ccccc2)c1", "type": "exchange of groups with methane", "reaction_enthalpy_kj_per_mol": 16, "gibbs_energy_of_reaction_kj_per_mol": 6}
{"reaction": "OCc1ccnc(-c2ccccc2)c1 + nitric acid (O[N+](=O)[O-]) → O=[N+]([O-])c1ccc(-c2cc(CO)ccn2)cc1 + water (O)", "type": "nitration of the aromatic ring with nitric acid", "reaction_enthalpy_kj_per_mol": -130, "gibbs_energy_of_reaction_kj_per_mol": -124}
{"reaction": "CCC(NC(=O)c1ccccc1)SC + nitric acid (O[N+](=O)[O-]) → CCC(NC(=O)c1ccc([N+](=O)[O-])cc1)SC + water (O)", "type": "nitration of the aromatic ring with nitric acid", "reaction_enthalpy_kj_per_mol": -123, "gibbs_energy_of_reaction_kj_per_mol": -117}
{"reaction": "CCC(NC(=O)c1ccccc1)SC + chlorine (ClCl) → CCC(NC(=O)c1ccc(Cl)cc1)SC + hydrogen chloride (Cl)", "type": "chlorination of the aromatic ring", "reaction_enthalpy_kj_per_mol": -118, "gibbs_energy_of_reaction_kj_per_mol": -117}
{"reaction": "CCC(NC(=O)c1ccccc1)SC + hydrogen peroxide (OO) → CCC(NC(=O)c1ccccc1)S(C)=O + water (O)", "type": "oxidation of the sulfur atom with hydrogen peroxide", "reaction_enthalpy_kj_per_mol": -226, "gibbs_energy_of_reaction_kj_per_mol": -218}
{"reaction": "CCC(NC(=O)c1ccccc1)SC + water (O) → CCC(N)SC + benzoic acid (O=C(O)c1ccccc1)", "type": "hydrolysis of the C(=O)-N bond", "reaction_enthalpy_kj_per_mol": 24, "gibbs_energy_of_reaction_kj_per_mol": 18}
{"reaction": "O=C(NS(=O)(=O)c1nnn[nH]1)C1CC1O + chlorine (ClCl) → O=C(NS(=O)(=O)c1nnn[nH]1)C1(Cl)CC1O + hydrogen chloride (Cl)", "type": "chlorination of a saturated carbon", "reaction_enthalpy_kj_per_mol": -106, "gibbs_energy_of_reaction_kj_per_mol": -106}
{"reaction": "O=C(NS(=O)(=O)c1nnn[nH]1)C1CC1O + hydrogen ([H][H]) → O=C(CCCO)NS(=O)(=O)c1nnn[nH]1", "type": "opening of the three-membered ring with hydrogen", "reaction_enthalpy_kj_per_mol": -143, "gibbs_energy_of_reaction_kj_per_mol": -113}
{"reaction": "O=C(NS(=O)(=O)c1nnn[nH]1)C1CC1O + chlorine (ClCl) → O=C(NS(=O)(=O)c1nnn[nH]1)C1C(O)C1Cl + hydrogen chloride (Cl)", "type": "chlorination of a saturated carbon", "reaction_enthalpy_kj_per_mol": -100, "gibbs_energy_of_reaction_kj_per_mol": -101}
{"reaction": "O=C(NS(=O)(=O)c1nnn[nH]1)C1CC1O + hydrogen ([H][H]) → CC(CO)C(=O)NS(=O)(=O)c1nnn[nH]1", "type": "opening of the three-membered ring with hydrogen", "reaction_enthalpy_kj_per_mol": -156, "gibbs_energy_of_reaction_kj_per_mol": -124}
{"reaction": "CCc1cccc(C(=O)OCO)c1 + chlorine (ClCl) → CC(Cl)c1cccc(C(=O)OCO)c1 + hydrogen chloride (Cl)", "type": "chlorination of a saturated carbon", "reaction_enthalpy_kj_per_mol": -125, "gibbs_energy_of_reaction_kj_per_mol": -121}
{"reaction": "CCc1cccc(C(=O)OCO)c1 + chlorine (ClCl) → CCc1cccc(C(=O)OCO)c1Cl + hydrogen chloride (Cl)", "type": "chlorination of the aromatic ring", "reaction_enthalpy_kj_per_mol": -100, "gibbs_energy_of_reaction_kj_per_mol": -96}
{"reaction": "CCc1cccc(C(=O)OCO)c1 + chlorine (ClCl) → O=C(OCO)c1cccc(CCCl)c1 + hydrogen chloride (Cl)", "type": "chlorination of a saturated carbon", "reaction_enthalpy_kj_per_mol": -119, "gibbs_energy_of_reaction_kj_per_mol": -117}
{"reaction": "CCc1cccc(C(=O)OCO)c1 + nitric acid (O[N+](=O)[O-]) → CCc1cc(C(=O)OCO)ccc1[N+](=O)[O-] + water (O)", "type": "nitration of the aromatic ring with nitric acid", "reaction_enthalpy_kj_per_mol": -113, "gibbs_energy_of_reaction_kj_per_mol": -106}
{"reaction": "O=C(Oc1ccccc1)C1CCCCN1 + chlorine (ClCl) → O=C(Oc1ccccc1Cl)C1CCCCN1 + hydrogen chloride (Cl)", "type": "chlorination of the aromatic ring", "reaction_enthalpy_kj_per_mol": -119, "gibbs_energy_of_reaction_kj_per_mol": -117}
{"reaction": "O=C(Oc1ccccc1)C1CCCCN1 + methane (C) → CC1CCCCN1 + O=COc1ccccc1", "type": "exchange of groups with methane", "reaction_enthalpy_kj_per_mol": 33, "gibbs_energy_of_reaction_kj_per_mol": 22}
{"reaction": "O=C(Oc1ccccc1)C1CCCCN1 + chlorine (ClCl) → O=C(Oc1ccc(Cl)cc1)C1CCCCN1 + hydrogen chloride (Cl)", "type": "chlorination of the aromatic ring", "reaction_enthalpy_kj_per_mol": -121, "gibbs_energy_of_reaction_kj_per_mol": -119}
{"reaction": "O=C(Oc1ccccc1)C1CCCCN1 + chlorine (ClCl) → O=C(Oc1ccccc1)C1CCCC(Cl)N1 + hydrogen chloride (Cl)", "type": "chlorination of a saturated carbon", "reaction_enthalpy_kj_per_mol": -135, "gibbs_energy_of_reaction_kj_per_mol": -134}
{"reaction": "Cc1[nH]cc(N(N)C(C)(C)C)c1C#N + water (O) → Cc1[nH]cc(N(N)C(C)(C)C)c1C(N)=O", "type": "addition of water to the C≡N bond", "reaction_enthalpy_kj_per_mol": -87, "gibbs_energy_of_reaction_kj_per_mol": -38}
{"reaction": "Cc1[nH]cc(N(N)C(C)(C)C)c1C#N + chlorine (ClCl) → CC(C)(C)N(N)c1c[nH]c(CCl)c1C#N + hydrogen chloride (Cl)", "type": "chlorination of a saturated carbon", "reaction_enthalpy_kj_per_mol": -112, "gibbs_energy_of_reaction_kj_per_mol": -107}
{"reaction": "Cc1[nH]cc(N(N)C(C)(C)C)c1C#N + methane (C) → hydrogen cyanide (C#N) + Cc1[nH]cc(N(N)C(C)(C)C)c1C", "type": "exchange of groups with methane", "reaction_enthalpy_kj_per_mol": 54, "gibbs_energy_of_reaction_kj_per_mol": 49}
{"reaction": "Cc1[nH]cc(N(N)C(C)(C)C)c1C#N + nitric acid (O[N+](=O)[O-]) → Cc1[nH]c([N+](=O)[O-])c(N(N)C(C)(C)C)c1C#N + water (O)", "type": "nitration of the aromatic ring with nitric acid", "reaction_enthalpy_kj_per_mol": -128, "gibbs_energy_of_reaction_kj_per_mol": -118}
{"reaction": "C=CCCCCC(=O)O + methylamine (CN) → C=CCCCCC(=O)NC + water (O)", "type": "condensation of the acid with methylamine", "reaction_enthalpy_kj_per_mol": -25, "gibbs_energy_of_reaction_kj_per_mol": -23}
{"reaction": "C=CCCCCC(=O)O + hydrogen chloride (Cl) → O=C(O)CCCCCCCl", "type": "addition of hydrogen chloride to the C=C bond", "reaction_enthalpy_kj_per_mol": -60, "gibbs_energy_of_reaction_kj_per_mol": -13}
{"reaction": "C=CCCCCC(=O)O + methane (C) → propene (C=CC) + CCCCC(=O)O", "type": "exchange of groups with methane", "reaction_enthalpy_kj_per_mol": 10, "gibbs_energy_of_reaction_kj_per_mol": 2}
{"reaction": "C=CCCCCC(=O)O + hydrogen bromide (Br) → O=C(O)CCCCCCBr", "type": "addition of hydrogen bromide to the C=C bond", "reaction_enthalpy_kj_per_mol": -68, "gibbs_energy_of_reaction_kj_per_mol": -22}